Molecules in contact (calculated, gas phase, best geometry found, against the relaxed molecules far apart, machine-learned potential, ±0.004 eV):

| pair | interaction energy (eV) | closest contact |
| --- | --- | --- |
| C=CC[C@@H](C)Cl with ClC(Cl)Cl (chloroform) | -0.195 | Cl···H 2.61 Å |
| C/C=C/Cl with c1cnc[nH]1 | -0.236 | H···C 2.72 Å |
| CSC(C)=O with O (water) | -0.272 | O···H 1.93 Å |
| S[C@@H]1C=N1 with CC(N)=O (acetamide) | -0.375 | N···H 2.14 Å |